Reaction energies, calculated (isolated molecules, 298.15 K, ±0.5 to 1 kcal/mol)

| reaction | type | ΔH (kcal/mol) | ΔG (kcal/mol) |
| --- | --- | --- | --- |
| N#Cc1ccc(NC(=S)NS)cc1 + C -> C#N + Cc1ccc(NC(=S)NS)cc1 | exchange of groups with methane | 9.1 | 7.9 |
| N#Cc1ccc(NC(=S)NS)cc1 + O[N+](=O)[O-] -> N#Cc1ccc(NC(=S)NS)c([N+](=O)[O-])c1 + O | nitration of the aromatic ring with nitric acid | -27.1 | -25.1 |
| N#Cc1ccc(NC(=S)NS)cc1 + O[N+](=O)[O-] -> N#Cc1ccc(NC(=S)NS)cc1[N+](=O)[O-] + O | nitration of the aromatic ring with nitric acid | -23.4 | -21.6 |
| N#Cc1ccc(NC(=S)NS)cc1 + O -> NC(=O)c1ccc(NC(=S)NS)cc1 | addition of water to the C≡N bond | -17.9 | -6.5 |
| COC(Cc1ccccc1)=NCC1CC1 + ClCl -> ClCOC(Cc1ccccc1)=NCC1CC1 + Cl | chlorination of a saturated carbon | -28.7 | -28.0 |
| COC(Cc1ccccc1)=NCC1CC1 + C -> CC1CC1 + CN=C(Cc1ccccc1)OC | exchange of groups with methane | 5.9 | 2.6 |
| COC(Cc1ccccc1)=NCC1CC1 + ClCl -> COC(Cc1ccc(Cl)cc1)=NCC1CC1 + Cl | chlorination of the aromatic ring | -29.3 | -28.7 |
| COC(Cc1ccccc1)=NCC1CC1 + ClCl -> COC(Cc1cccc(Cl)c1)=NCC1CC1 + Cl | chlorination of the aromatic ring | -29.1 | -28.1 |
| Brc1nnsn1 + Cl -> Clc1nnsn1 + Br | exchange of bromine for chlorine | 0.8 | 0.8 |
| CC(=O)OC(=O)CCC(=O)c1ccc(C#N)cc1 + O -> CC(=O)OC(=O)CCC(O)(O)c1ccc(C#N)cc1 | hydration of the carbonyl group | -4.5 | 7.1 |
| CC(=O)OC(=O)CCC(=O)c1ccc(C#N)cc1 + ClCl -> CC(=O)OC(=O)CCC(=O)c1ccc(C#N)cc1Cl + Cl | chlorination of the aromatic ring | -24.0 | -23.5 |
| CC(=O)OC(=O)CCC(=O)c1ccc(C#N)cc1 + CO -> COC(O)(CCC(=O)OC(C)=O)c1ccc(C#N)cc1 | addition of methanol to the carbonyl group | -7.3 | 6.6 |
| CC(=O)OC(=O)CCC(=O)c1ccc(C#N)cc1 + C -> C#N + CC(=O)OC(=O)CCC(=O)c1ccc(C)cc1 | exchange of groups with methane | 6.8 | 5.8 |
| N#Cc1cc2cccc(O)c2[nH]1 + C -> C#N + Cc1cc2cccc(O)c2[nH]1 | exchange of groups with methane | 6.6 | 5.9 |
| N#Cc1cc2cccc(O)c2[nH]1 + ClCl -> N#Cc1[nH]c2c(O)cccc2c1Cl + Cl | chlorination of the aromatic ring | -26.2 | -25.8 |
| N#Cc1cc2cccc(O)c2[nH]1 + O[N+](=O)[O-] -> N#Cc1cc2cc([N+](=O)[O-])cc(O)c2[nH]1 + O | nitration of the aromatic ring with nitric acid | -30.7 | -29.2 |
| C=CCC(C)CC(C)(C)C + C -> C=CCC(C)CC + CC(C)C | exchange of groups with methane | 3.0 | 0.4 |
| C=CCC(C)CC(C)(C)C + C -> C=CCC + CCCC(C)(C)C | exchange of groups with methane | 2.9 | -0.1 |
| C=CCC(C)CC(C)(C)C + C=CC=C -> CC(CC1CC=CCC1)CC(C)(C)C | Diels-Alder reaction with 1,3-butadiene | -38.5 | -23.3 |
| C=CCC(C)CC(C)(C)C + BrBr -> CC(CC(Br)CBr)CC(C)(C)C | addition of bromine to the C=C bond | -29.0 | -17.0 |
| C=C=CCc1ccc(OC)cc1 + Br -> COc1ccc(CC=C(C)Br)cc1 | addition of hydrogen bromide to the C=C bond | -30.3 | -19.0 |
| C=C=CCc1ccc(OC)cc1 + Cl -> COc1ccc(CC=C(C)Cl)cc1 | addition of hydrogen chloride to the C=C bond | -29.1 | -18.1 |
| C=C=CCc1ccc(OC)cc1 + ClCl -> C=C=CCc1ccc(OC)c(Cl)c1 + Cl | chlorination of the aromatic ring | -27.9 | -27.2 |
| C=C=CCc1ccc(OC)cc1 + O -> C=C(O)CCc1ccc(OC)cc1 | addition of water to the C=C bond | -26.8 | -15.0 |
| ON=Cc1ccnc2ncncc12 + ClCl -> ON=Cc1ccnc2nc(Cl)ncc12 + Cl | chlorination of the aromatic ring | -29.9 | -29.4 |
| ON=Cc1ccnc2ncncc12 + O[N+](=O)[O-] -> O=[N+]([O-])c1ncnc2nccc(C=NO)c12 + O | nitration of the aromatic ring with nitric acid | -21.5 | -20.0 |
| ON=Cc1ccnc2ncncc12 + O[N+](=O)[O-] -> O=[N+]([O-])c1cnc2ncncc2c1C=NO + O | nitration of the aromatic ring with nitric acid | -22.6 | -21.0 |
| ON=Cc1ccnc2ncncc12 + [H][H] -> ONCc1ccnc2ncncc12 | hydrogenation of the C=N bond | -14.0 | -5.3 |
| COS(=O)(=O)OCOC(F)(F)F + O -> CO + O=S(=O)(O)OCOC(F)(F)F | hydrolysis of the sulfonate or sulfate | 4.7 | 3.3 |
| COS(=O)(=O)OCOC(F)(F)F + ClCl -> COS(=O)(=O)OC(Cl)OC(F)(F)F + Cl | chlorination of a saturated carbon | -26.2 | -25.5 |
| COS(=O)(=O)OCOC(F)(F)F + ClCl -> O=S(=O)(OCCl)OCOC(F)(F)F + Cl | chlorination of a saturated carbon | -24.4 | -23.9 |
| COS(=O)(=O)OCOC(F)(F)F + O -> COS(=O)(=O)O + OCOC(F)(F)F | hydrolysis of the sulfonate or sulfate | -1.4 | -3.4 |
| CC(C)c1ccc(F)nn1 + O[N+](=O)[O-] -> CC(C)c1cc([N+](=O)[O-])c(F)nn1 + O | nitration of the aromatic ring with nitric acid | -20.1 | -18.8 |
| CC(C)c1ccc(F)nn1 + C -> CC + CCc1ccc(F)nn1 | exchange of groups with methane | 4.0 | 2.8 |
| CC(C)c1ccc(F)nn1 + O[N+](=O)[O-] -> CC(C)c1nnc(F)cc1[N+](=O)[O-] + O | nitration of the aromatic ring with nitric acid | -22.4 | -20.9 |
| CC(C)c1ccc(F)nn1 + ClCl -> CC(C)c1nnc(F)cc1Cl + Cl | chlorination of the aromatic ring | -27.8 | -27.1 |
| CCCNS(=O)(=O)COC(C)=O + C -> CCC + CNS(=O)(=O)COC(C)=O | exchange of groups with methane | 4.8 | 2.9 |
| CCCNS(=O)(=O)COC(C)=O + ClCl -> CCC(Cl)NS(=O)(=O)COC(C)=O + Cl | chlorination of a saturated carbon | -30.1 | -29.2 |
| CCCNS(=O)(=O)COC(C)=O + ClCl -> CCCNS(=O)(=O)C(Cl)OC(C)=O + Cl | chlorination of a saturated carbon | -25.9 | -25.6 |
| CCCNS(=O)(=O)COC(C)=O + C -> CC + CCNS(=O)(=O)COC(C)=O | exchange of groups with methane | 2.8 | 1.7 |
| CC(C)c1cscc1C=O + ClCl -> CC(C)c1c(C=O)csc1Cl + Cl | chlorination of the aromatic ring | -24.1 | -23.7 |
| CC(C)c1cscc1C=O + ClCl -> CC(C)c1csc(Cl)c1C=O + Cl | chlorination of the aromatic ring | -24.4 | -24.0 |
| CC(C)c1cscc1C=O + ClCl -> CC(C)(Cl)c1cscc1C=O + Cl | chlorination of a saturated carbon | -29.9 | -28.7 |
| CC(C)c1cscc1C=O + ClCl -> CC(CCl)c1cscc1C=O + Cl | chlorination of a saturated carbon | -29.3 | -28.7 |